Reaction thermochemistry, calculated (isolated molecules, 298.15 K, machine-learned potential, ±0.9 kcal/mol):

reaction	reaction enthalpy (kcal/mol)
C1CC2SCNC2CN1 + chlorine, ClCl → ClC12CCNCC1NCS2 + hydrogen chloride, Cl	-31.0
N#Cc1ccc(CC(=O)C(=O)CO)cc1 + hydroxylamine, NO → N#Cc1ccc(CC(=NO)C(=O)CO)cc1 + water, O	-16.4
FC(F)C=CC=Cc1ccc(C(F)(F)F)cc1 + nitric acid, O[N+](=O)[O-] → O=[N+]([O-])c1cc(C=CC=CC(F)F)ccc1C(F)(F)F + water, O	-21.3
FC(F)(F)c1nc(Cl)cc(C2CC2)n1 + nitric acid, O[N+](=O)[O-] → O=[N+]([O-])c1c(Cl)nc(C(F)(F)F)nc1C1CC1 + water, O	-19.0